## Computed conformers (isolated molecules, atoms numbered as in the SMILES, hydrogens last, from a machine-learned potential, ±0.1 kcal/mol)

### C/N=C(\Cc1ccc(C)cc1)[N+](=O)[O-]

conformer: shape | ΔE (kcal/mol)
- 1: N2-C3-C4-C5 -111°; C3-C4-C5-C6 -103°; N2-C3-N12-O13 -148° | 0.00
- 2: N2-C3-C4-C5 -106°; C3-C4-C5-C6 -91°; N2-C3-N12-O13 -146° | 0.06
- 3: N2-C3-C4-C5 65°; C3-C4-C5-C6 50°; N2-C3-N12-O13 37° | 0.25
- 4: N2-C3-C4-C5 115°; C3-C4-C5-C6 -78°; N2-C3-N12-O13 142° | 0.45
- 5: N2-C3-C4-C5 66°; C3-C4-C5-C6 -136°; N2-C3-N12-O13 -41° | 0.82

### C/N=C(/Cc1ccc(Cl)cc1)C(F)(F)F

- 1: N2-C3-C4-C5 103°; C3-C4-C5-C6 118°; N2-C3-C12-F13 178° | 0.00
- 2: N2-C3-C4-C5 -106°; C3-C4-C5-C6 63°; N2-C3-C12-F13 -174° | 0.00
- 3: N2-C3-C4-C5 0°; C3-C4-C5-C6 -92°; N2-C3-C12-F13 -57° | 1.11

### C/N=C(\Cc1ccc(Cl)cc1)C(F)F

- 1: N2-C3-C4-C5 -64°; C3-C4-C5-C6 -49°; N2-C3-C12-F13 122° | 0.00
- 2: N2-C3-C4-C5 -63°; C3-C4-C5-C6 134°; N2-C3-C12-F13 -122° | 0.01

### C/N=C(/Cc1ccc(Cl)cc1)N(C)C

- 1: N2-C3-C4-C5 -111°; C3-C4-C5-C6 -132°; N2-C3-N12-C13 -159° | 0.00
- 2: N2-C3-C4-C5 -93°; C3-C4-C5-C6 -136°; N2-C3-N12-C13 164° | 0.89

### C/N=C(\Cc1ccc(Cl)cc1)N(C)C

- 1: N2-C3-C4-C5 93°; C3-C4-C5-C6 -27°; N2-C3-N12-C13 -5° | 0.00
- 2: N2-C3-C4-C5 -90°; C3-C4-C5-C6 -162°; N2-C3-N12-C13 145° | 0.03
- 3: N2-C3-C4-C5 110°; C3-C4-C5-C6 150°; N2-C3-N12-C13 9° | 0.62

### C/N=C(/Cc1ccc(Cl)cc1)[S@](C)=O

- 1: N2-C3-C4-C5 102°; C3-C4-C5-C6 -70°; N2-C3-S12-C13 -83° | 0.00
- 2: N2-C3-C4-C5 -87°; C3-C4-C5-C6 -100°; N2-C3-S12-C13 -80° | 1.24
- 3: N2-C3-C4-C5 10°; C3-C4-C5-C6 96°; N2-C3-S12-C13 -83° | 2.86